## Bonds broken and formed (computed, isolated molecules, 298.15 K, bond dissociation enthalpies in kJ/mol, machine-learned potential, ±1.9 kJ/mol)

C=CC(C)CF + hydrogen chloride (Cl) -> vinyl chloride (C=CCl) + CCCF; broken C-C in C=CC(C)CF 416.3, Cl-H in hydrogen chloride (Cl) 431.1; formed C-Cl in vinyl chloride (C=CCl) 396.0, C-H in CCCF 416.9; ΔH 847.4 - 812.9 = 34.5 kJ/mol

CC(=O)CO[N+](=O)[O-] + ammonia (N) -> N[N+](=O)[O-] + CC(=O)CO; broken N-O in CC(=O)CO[N+](=O)[O-] 165.1, N-H in ammonia (N) 448.6; formed N-N in N[N+](=O)[O-] 215.4, O-H in CC(=O)CO 450.9; ΔH 613.7 - 666.3 = -52.6 kJ/mol